# Calculated conformers of Cc1cccc(C(=O)OCS(C)(=O)=O)c1 (isolated molecules, atoms numbered as in the SMILES, hydrogens last, ±0.1 kcal/mol)

conformer: shape | ΔE (kcal/mol)
1: C5-C6-C7-O8 5°; C6-C7-O9-C10 -179°; C7-O9-C10-S11 98°; O9-C10-S11-C12 -67° | 0.00
2: C5-C6-C7-O8 -176°; C6-C7-O9-C10 -179°; C7-O9-C10-S11 98°; O9-C10-S11-C12 -66° | 0.03
3: C5-C6-C7-O8 2°; C6-C7-O9-C10 178°; C7-O9-C10-S11 96°; O9-C10-S11-C12 -72° | 0.08
4: C5-C6-C7-O8 -175°; C6-C7-O9-C10 174°; C7-O9-C10-S11 -100°; O9-C10-S11-C12 -62° | 1.10
5: C5-C6-C7-O8 4°; C6-C7-O9-C10 -179°; C7-O9-C10-S11 178°; O9-C10-S11-C12 61° | 1.37